**Enthalpies of homolysis of C=C(C)C1CS1, computed (gas phase, 298.15 K, ±0.4 kcal/mol)**

bond,radicals formed,enthalpy of homolysis (kcal/mol)
C-C,C=[C]C1CS1 + [CH3],97.3
C-C,C=[C]C + [CH]1CS1,101.0
C-H,[CH]=C(C)C1CS1 + [H],111.9
C-H,[CH2]C(=C)C1CS1 + [H],89.9
C-H,C=C(C)[C]1CS1 + [H],90.8
C-H,C=C(C)C1[CH]S1 + [H],101.0